# Computed geometry and vibrations (isolated molecules, Å, at the energy minimum)

## CC(C)N[C@@H](Cc1ccccc1)C(=O)O, C12H17NO2

32
CC(C)N[C@@H](Cc1ccccc1)C(=O)O
C 0.9008 -2.0623 -1.9262
C 1.4166 -0.9495 -1.0333
C 2.9070 -1.0941 -0.7761
N 0.6621 -0.9792 0.2299
C 0.8970 0.1696 1.0986
C -0.4011 0.6153 1.7875
C -1.4385 1.0475 0.7882
C -2.5400 0.2415 0.5051
C -3.4705 0.6174 -0.4608
C -3.3077 1.8090 -1.1550
C -2.2143 2.6252 -0.8758
C -1.2878 2.2458 0.0866
C 1.9044 -0.1802 2.1935
O 2.4676 0.6510 2.8525
O 2.0583 -1.4934 2.3837
H 1.0761 -3.0320 -1.4602
H -0.1694 -1.9553 -2.1082
H 1.4093 -2.0442 -2.8888
H 1.2437 0.0134 -1.5335
H 3.4494 -1.0506 -1.7194
H 3.1216 -2.0501 -0.2981
H 3.2923 -0.2998 -0.1370
H -0.3242 -1.0214 0.0010
H 1.3072 1.0197 0.5446
H -0.1521 1.4277 2.4693
H -0.7843 -0.2132 2.3872
H -2.6766 -0.6831 1.0527
H -4.3196 -0.0191 -0.6661
H -4.0273 2.1040 -1.9051
H -2.0864 3.5576 -1.4073
H -0.4411 2.8859 0.3014
H 1.5276 -1.9031 1.6693

Harmonic vibrations (cm^-1): 33, 37, 48, 71, 85, 119, 163, 178, 231, 241, 280, 326, 340, 352, 364, 412, 444, 493, 509, 559, 588, 628, 666, 714, 732, 765, 799, 827, 845, 863, 880, 896, 935, 937, 947, 971, 991, 1008, 1010, 1018, 1045, 1050, 1104, 1131, 1160, 1173, 1178, 1200, 1216, 1230, 1234, 1248, 1286, 1328, 1347, 1354, 1369, 1379, 1394, 1413, 1425, 1432, 1486, 1487, 1493, 1495, 1508, 1517, 1525, 1533, 1632, 1654, 1838, 2966, 3027, 3034, 3039, 3048, 3108, 3109, 3117, 3120, 3126, 3165, 3170, 3187, 3197, 3209, 3487, 3508
Zero-point energy: 722 kJ/mol
Entropy at 298.15 K (vibrations below 60 cm^-1 counted as 60): 509.8 J/(mol K)
Rotational constants (GHz): 0.876, 0.386, 0.316

## CCO[C@@H]1CC[C@@H]1C(=O)Nc1nnsc1P(C)C, C11H18N3O2PS

36
CCO[C@@H]1CC[C@@H]1C(=O)Nc1nnsc1P(C)C
C -2.7531 2.2540 -2.5591
C -2.8332 2.1645 -1.0560
O -2.3189 0.9001 -0.6595
C -2.3571 0.7138 0.7309
C -1.4217 1.5166 1.6549
C -1.3398 0.2455 2.5312
C -1.7666 -0.5947 1.2942
C -0.5488 -1.2263 0.6462
O 0.0491 -2.1212 1.2175
N -0.1579 -0.7293 -0.5591
C 0.8559 -1.2750 -1.3460
N 0.6279 -1.2178 -2.6924
N 1.5828 -1.7064 -3.4041
S 2.8249 -2.2564 -2.4347
C 2.0713 -1.8202 -0.9739
P 2.8587 -2.0900 0.6498
C 4.6193 -1.9812 0.1101
C 2.7113 -0.3887 1.3346
H -3.3377 1.4600 -3.0184
H -1.7214 2.1583 -2.8924
H -3.1392 3.2136 -2.8988
H -2.2498 2.9600 -0.5825
H -3.8678 2.2523 -0.7083
H -3.3908 0.8059 1.0826
H -0.4717 1.7081 1.1550
H -1.7969 2.4329 2.1029
H -0.3828 -0.0128 2.9748
H -2.1082 0.2319 3.3004
H -2.4704 -1.4036 1.4771
H -0.8008 -0.1009 -1.0284
H 4.8960 -2.8722 -0.4532
H 4.8356 -1.0947 -0.4868
H 5.2326 -1.9623 1.0114
H 1.6932 -0.2046 1.6660
H 3.3670 -0.3285 2.2036
H 3.0087 0.3696 0.6105

Harmonic vibrations (cm^-1): 13, 41, 50, 62, 71, 82, 99, 117, 130, 137, 160, 176, 198, 237, 248, 249, 262, 273, 290, 318, 335, 356, 401, 435, 460, 548, 559, 574, 633, 671, 681, 703, 713, 718, 732, 773, 779, 825, 829, 857, 879, 910, 916, 919, 932, 940, 965, 984, 999, 1037, 1078, 1088, 1105, 1120, 1158, 1181, 1189, 1204, 1237, 1261, 1263, 1266, 1298, 1305, 1308, 1310, 1316, 1329, 1363, 1383, 1414, 1446, 1463, 1467, 1474, 1482, 1490, 1494, 1508, 1509, 1533, 1535, 1585, 1734, 3001, 3008, 3025, 3036, 3040, 3052, 3064, 3086, 3106, 3116, 3118, 3120, 3132, 3132, 3139, 3150, 3156, 3485
Zero-point energy: 760 kJ/mol
Entropy at 298.15 K (vibrations below 60 cm^-1 counted as 60): 607.3 J/(mol K)
Rotational constants (GHz): 0.531, 0.234, 0.181

## CC[C@@H]1C(=O)NC(=O)[C@@H]1NC(C)=O, C8H12N2O3

25
CC[C@@H]1C(=O)NC(=O)[C@@H]1NC(C)=O
C 1.4015 0.0259 1.7513
C 0.3816 -1.0354 1.3583
C 0.3533 -1.3747 -0.1353
C 1.7563 -1.7273 -0.6029
O 2.4134 -2.6921 -0.3143
N 2.2090 -0.6789 -1.4034
C 1.2873 0.3278 -1.5721
O 1.4917 1.4241 -2.0318
C -0.0387 -0.2135 -1.0670
N -0.8217 0.8599 -0.5206
C -2.1422 0.6520 -0.2538
C -2.9465 1.8780 0.0911
O -2.6225 -0.4672 -0.2833
H 1.3512 0.2146 2.8219
H 2.4186 -0.2944 1.5244
H 1.2197 0.9722 1.2424
H -0.6226 -0.7242 1.6442
H 0.5961 -1.9607 1.8929
H -0.3014 -2.2286 -0.2886
H 3.1615 -0.6123 -1.7246
H -0.5552 -0.6414 -1.9326
H -0.4919 1.7929 -0.7105
H -2.3280 2.7586 0.2472
H -3.5250 1.6739 0.9878
H -3.6456 2.0709 -0.7205

Harmonic vibrations (cm^-1): 29, 58, 72, 87, 117, 131, 152, 207, 212, 251, 295, 325, 380, 425, 501, 512, 548, 618, 633, 639, 653, 670, 723, 770, 812, 824, 898, 914, 970, 1012, 1030, 1062, 1073, 1108, 1132, 1193, 1219, 1235, 1265, 1297, 1318, 1341, 1358, 1367, 1381, 1402, 1412, 1424, 1480, 1492, 1494, 1510, 1515, 1539, 1748, 1802, 1846, 3022, 3041, 3060, 3063, 3101, 3120, 3122, 3123, 3142, 3155, 3605, 3623
Zero-point energy: 536 kJ/mol
Entropy at 298.15 K (vibrations below 60 cm^-1 counted as 60): 478.9 J/(mol K)
Rotational constants (GHz): 1.266, 0.593, 0.508

## OB(O)[C@@]1(F)CC[C@@H](S)CO1, C5H10BFO3S

21
OB(O)[C@@]1(F)CC[C@@H](S)CO1
O 1.4669 -2.5914 0.8208
B 0.3242 -2.0182 1.2572
O -0.2323 -2.4667 2.4052
C -0.3249 -0.7917 0.4535
F -1.7327 -0.9095 0.5337
C 0.0273 0.5737 1.0269
C -0.4822 1.7021 0.1401
C -0.0369 1.4846 -1.3046
S 1.7431 1.7667 -1.5667
C -0.4644 0.0980 -1.7495
O 0.0533 -0.9159 -0.8834
H 1.7035 -2.2571 -0.0477
H -1.0795 -2.0548 2.5819
H -0.3862 0.6497 2.0322
H 1.1140 0.6309 1.1183
H -0.1259 2.6627 0.5072
H -1.5741 1.7162 0.1634
H -0.5141 2.2169 -1.9569
H 2.1598 0.6101 -1.0403
H -0.0844 -0.1412 -2.7380
H -1.5546 0.0349 -1.7535

Harmonic vibrations (cm^-1): 41, 66, 139, 154, 171, 205, 230, 304, 332, 365, 384, 460, 473, 524, 552, 563, 623, 630, 671, 683, 726, 844, 910, 921, 930, 950, 1000, 1032, 1041, 1070, 1090, 1110, 1144, 1169, 1217, 1246, 1280, 1328, 1335, 1375, 1381, 1410, 1435, 1482, 1489, 1491, 1508, 2711, 3044, 3049, 3051, 3077, 3103, 3110, 3140, 3850, 3876
Zero-point energy: 428 kJ/mol
Entropy at 298.15 K (vibrations below 60 cm^-1 counted as 60): 434.7 J/(mol K)
Rotational constants (GHz): 1.683, 0.633, 0.568

## OB(O)[C@@]1(F)CC[C@H](S)CO1, C5H10BFO3S

21
OB(O)[C@@]1(F)CC[C@H](S)CO1
O -0.2341 -1.8374 2.7436
B 0.6530 -1.7862 1.7261
O 1.5956 -2.7511 1.6318
C 0.5522 -0.6292 0.6207
F 1.8620 -0.3418 0.1659
C -0.2514 -1.0227 -0.6104
C -0.4088 0.1528 -1.5701
C -0.9713 1.3469 -0.8147
S -1.1651 2.8228 -1.8457
C -0.1012 1.6494 0.3915
O 0.0380 0.5051 1.2415
H -0.7849 -1.0512 2.7541
H 2.2186 -2.5746 0.9250
H 0.2372 -1.8658 -1.0982
H -1.2318 -1.3634 -0.2693
H -1.0584 -0.1101 -2.4036
H 0.5656 0.4212 -1.9838
H -1.9851 1.1227 -0.4737
H 0.1218 2.9112 -2.2055
H 0.8881 1.9762 0.0633
H -0.5401 2.4252 1.0116

Harmonic vibrations (cm^-1): 44, 64, 119, 166, 200, 217, 244, 259, 282, 336, 399, 419, 472, 486, 527, 561, 587, 629, 673, 722, 755, 864, 905, 925, 945, 979, 992, 1025, 1044, 1064, 1094, 1144, 1158, 1176, 1221, 1252, 1290, 1312, 1334, 1376, 1383, 1407, 1434, 1480, 1492, 1494, 1510, 2693, 3042, 3044, 3048, 3059, 3100, 3108, 3142, 3852, 3873
Zero-point energy: 427 kJ/mol
Entropy at 298.15 K (vibrations below 60 cm^-1 counted as 60): 437.5 J/(mol K)
Rotational constants (GHz): 2.353, 0.491, 0.469

## C=Cc1csc(O)n1, C5H5NOS

13
C=Cc1csc(O)n1
C -1.7717 -1.5459 0.3327
C -1.4965 -0.4584 -0.3930
C -0.2329 0.2612 -0.3258
C 0.0676 1.3721 -1.0569
S 1.6585 1.9269 -0.6928
C 1.7948 0.6126 0.4217
O 2.9345 0.4733 1.1104
N 0.7755 -0.1678 0.5256
H -1.0416 -1.9470 1.0200
H -2.7258 -2.0431 0.2464
H -2.2307 -0.0591 -1.0813
H -0.5523 1.8797 -1.7754
H 2.8207 -0.3046 1.6685

Harmonic vibrations (cm^-1): 107, 186, 212, 294, 380, 412, 445, 552, 584, 608, 613, 712, 730, 772, 866, 940, 970, 1010, 1050, 1152, 1189, 1320, 1356, 1417, 1436, 1548, 1589, 1682, 3160, 3176, 3257, 3259, 3791
Zero-point energy: 244 kJ/mol
Entropy at 298.15 K (vibrations below 60 cm^-1 counted as 60): 353.0 J/(mol K)
Rotational constants (GHz): 3.583, 1.319, 0.964